Vibrations, calculated (gas phase, harmonic):

CCC[P@H]c1ccc(N)cc1, C9H14NP:

Harmonic vibrations (cm^-1): 31, 41, 74, 112, 168, 221, 241, 254, 296, 314, 365, 381, 400, 412, 514, 607, 646, 648, 712, 719, 738, 806, 830, 833, 843, 855, 891, 931, 958, 977, 1032, 1041, 1065, 1090, 1124, 1132, 1144, 1202, 1241, 1249, 1307, 1313, 1334, 1353, 1377, 1415, 1453, 1464, 1499, 1506, 1514, 1540, 1619, 1648, 1669, 2392, 3022, 3031, 3034, 3061, 3082, 3108, 3113, 3163, 3168, 3180, 3185, 3570, 3673
Zero-point energy: 556 kJ/mol
Entropy at 298.15 K (vibrations below 60 cm^-1 counted as 60): 452.6 J/(mol K)
Rotational constants (GHz): 1.647, 0.493, 0.449

O=S(=O)(Nc1ncsn1)c1ccc2cncnc2c1, C10H7N5O2S2:

Harmonic vibrations (cm^-1): 6, 25, 45, 75, 112, 148, 164, 180, 250, 264, 283, 307, 328, 352, 391, 416, 461, 476, 501, 520, 543, 562, 589, 628, 648, 672, 681, 735, 748, 796, 802, 826, 857, 858, 872, 896, 924, 928, 950, 964, 988, 1009, 1036, 1085, 1103, 1160, 1195, 1213, 1237, 1265, 1278, 1295, 1339, 1390, 1397, 1412, 1433, 1434, 1475, 1497, 1517, 1567, 1604, 1625, 1663, 3152, 3186, 3196, 3215, 3232, 3236, 3631
Zero-point energy: 460 kJ/mol
Entropy at 298.15 K (vibrations below 60 cm^-1 counted as 60): 520.8 J/(mol K)
Rotational constants (GHz): 0.487, 0.233, 0.183

O=C/C=C/C=C/C=C/c1ccc(Cl)cc1, C13H11ClO:

Harmonic vibrations (cm^-1): 19, 35, 42, 68, 109, 121, 176, 198, 214, 221, 259, 308, 357, 385, 402, 403, 416, 508, 517, 538, 623, 644, 703, 718, 807, 834, 837, 856, 873, 904, 946, 964, 980, 989, 1012, 1032, 1034, 1121, 1124, 1131, 1167, 1179, 1199, 1210, 1242, 1268, 1308, 1317, 1326, 1328, 1338, 1368, 1419, 1438, 1530, 1608, 1628, 1641, 1662, 1678, 1740, 2919, 3136, 3142, 3143, 3157, 3163, 3180, 3184, 3195, 3214, 3215
Zero-point energy: 524 kJ/mol
Entropy at 298.15 K (vibrations below 60 cm^-1 counted as 60): 507.8 J/(mol K)
Rotational constants (GHz): 3.699, 0.109, 0.105

O=C/C=C/C=C\C=C/c1ccc(Cl)cc1, C13H11ClO:

Harmonic vibrations (cm^-1): 19, 31, 73, 78, 84, 136, 155, 192, 223, 262, 272, 318, 368, 392, 417, 424, 470, 502, 554, 596, 640, 670, 707, 761, 772, 811, 818, 845, 863, 874, 970, 975, 988, 994, 1013, 1020, 1029, 1034, 1121, 1124, 1128, 1169, 1199, 1211, 1229, 1262, 1283, 1312, 1326, 1336, 1398, 1417, 1428, 1479, 1530, 1597, 1613, 1644, 1664, 1667, 1740, 2921, 3152, 3158, 3166, 3180, 3183, 3183, 3188, 3198, 3213, 3215
Zero-point energy: 526 kJ/mol
Entropy at 298.15 K (vibrations below 60 cm^-1 counted as 60): 503.4 J/(mol K)
Rotational constants (GHz): 2.125, 0.136, 0.130

CC(C)(C)Oc1nnnn1C(F)(F)F, C6H9F3N4O:

Harmonic vibrations (cm^-1): 21, 33, 81, 97, 118, 190, 202, 252, 265, 291, 293, 304, 355, 377, 416, 423, 444, 462, 525, 605, 618, 696, 732, 750, 788, 817, 911, 940, 947, 976, 991, 1061, 1064, 1099, 1117, 1164, 1209, 1241, 1292, 1294, 1305, 1358, 1363, 1411, 1412, 1434, 1478, 1482, 1496, 1498, 1510, 1511, 1531, 1619, 3049, 3049, 3054, 3124, 3127, 3137, 3139, 3154, 3157
Zero-point energy: 442 kJ/mol
Entropy at 298.15 K (vibrations below 60 cm^-1 counted as 60): 478.8 J/(mol K)
Rotational constants (GHz): 1.141, 0.516, 0.413

Cc1ccc2c(CCc3cncc(C(F)F)n3)scc2c1/C=N/O, C17H15F2N3OS:

Harmonic vibrations (cm^-1): 17, 23, 23, 33, 51, 75, 91, 107, 130, 135, 141, 146, 174, 194, 229, 259, 279, 296, 313, 332, 348, 361, 387, 395, 396, 418, 436, 493, 501, 541, 548, 562, 572, 576, 621, 629, 642, 668, 686, 736, 762, 767, 788, 796, 816, 828, 890, 912, 917, 948, 952, 963, 974, 980, 982, 993, 1019, 1035, 1052, 1057, 1085, 1092, 1143, 1159, 1181, 1196, 1200, 1217, 1222, 1238, 1252, 1283, 1304, 1304, 1342, 1343, 1375, 1380, 1396, 1399, 1420, 1443, 1450, 1457, 1474, 1485, 1492, 1498, 1502, 1503, 1544, 1566, 1594, 1630, 1633, 1668, 3042, 3051, 3055, 3099, 3107, 3112, 3124, 3131, 3148, 3175, 3178, 3198, 3205, 3290, 3844
Zero-point energy: 773 kJ/mol
Entropy at 298.15 K (vibrations below 60 cm^-1 counted as 60): 642.9 J/(mol K)
Rotational constants (GHz): 0.334, 0.157, 0.124